Reaction enthalpies from bond strengths (computed, isolated molecules, 298.15 K, bond dissociation enthalpies in kJ/mol, from a machine-learned potential, ±2 kJ/mol)

Cc1ccc(CC(=O)ON=CO)cc1 + N -> Cc1ccc(N)cc1 + CC(=O)ON=CO: ΔH 13.6 kJ/mol
  broken: C-C in Cc1ccc(CC(=O)ON=CO)cc1 412.0, N-H in N 448.6
  formed: C-N in Cc1ccc(N)cc1 433.8, C-H in CC(=O)ON=CO 413.2

CC(=O)CC(=O)CC(O)C(F)(F)F + [H][H] -> CC(=O)CC(O)C(F)(F)F + CC=O: ΔH -20.5 kJ/mol
  broken: C-C in CC(=O)CC(=O)CC(O)C(F)(F)F 320.3, H-H in [H][H] 435.4
  formed: C-H in CC(=O)CC(O)C(F)(F)F 403.3, C-H in CC=O 372.9